**Reaction enthalpies from bond strengths, computed (isolated molecules, 298.15 K, bond dissociation enthalpies in kJ/mol, ±2 kJ/mol)**

O=[N+]([O-])C1CCCCC1[N+](=O)[O-] + [H][H] -> O=[NH+][O-] + O=[N+]([O-])C1CCCCC1: ΔH -23.1 kJ/mol
  broken: N-C in O=[N+]([O-])C1CCCCC1[N+](=O)[O-] 253.3, H-H in [H][H] 435.4
  formed: N-H in O=[NH+][O-] 294.5, C-H in O=[N+]([O-])C1CCCCC1 417.3

C#CC1CC(=O)N(N)C1 + C -> CC1CC(=O)N(N)C1 + C#C: ΔH 23.2 kJ/mol
  broken: C-C in C#CC1CC(=O)N(N)C1 512.7, C-H in C 438.0
  formed: C-C in CC1CC(=O)N(N)C1 370.3, C-H in C#C 557.2